Vibrations, calculated (gas phase, harmonic)

COCC(=O)CCC(=O)OC(F)(F)F, C7H9F3O4

Vibrational wavenumbers, cm⁻¹: 17, 29, 44, 62, 88, 98, 118, 139, 153, 230, 254, 281, 305, 381, 404, 429, 448, 493, 545, 558, 624, 644, 671, 721, 779, 850, 893, 940, 969, 1022, 1028, 1088, 1143, 1159, 1186, 1199, 1211, 1240, 1246, 1253, 1266, 1276, 1292, 1384, 1401, 1420, 1445, 1458, 1476, 1496, 1502, 1518, 1779, 1859, 2984, 3004, 3044, 3064, 3067, 3073, 3111, 3130, 3150
Zero-point energy: 4.534 eV
Entropy at 298.15 K (vibrations below 60 cm^-1 counted as 60): 513.1 J/(mol K)
Rotational constants (GHz): 2.019, 0.252, 0.250

COCC(=O)CCC(=O)c1ccc(Cl)cc1, C12H13ClO3

Vibrational wavenumbers, cm⁻¹: 12, 26, 38, 57, 77, 89, 105, 116, 160, 230, 240, 262, 268, 304, 331, 363, 413, 436, 460, 469, 501, 534, 560, 637, 654, 694, 724, 769, 780, 838, 854, 880, 963, 981, 993, 1001, 1020, 1025, 1035, 1085, 1119, 1123, 1151, 1182, 1193, 1194, 1210, 1239, 1242, 1255, 1279, 1314, 1328, 1382, 1393, 1415, 1431, 1448, 1456, 1476, 1496, 1501, 1519, 1528, 1617, 1641, 1740, 1778, 2982, 3002, 3047, 3048, 3060, 3061, 3096, 3125, 3146, 3201, 3205, 3217, 3218
Zero-point energy: 6.202 eV
Entropy at 298.15 K (vibrations below 60 cm^-1 counted as 60): 542.5 J/(mol K)
Rotational constants (GHz): 1.933, 0.147, 0.144